**Conformers, computed (gas phase, atoms numbered as in the SMILES, hydrogens last, from a machine-learned potential, ±0.4 kJ/mol)**

CC#C[C@@H](O)[C@H](O)CCC#N

| conformer | shape | energy above the lowest (kJ/mol) |
| --- | --- | --- |
| 1 | C3-C4-O5-H16 -47°; C3-C4-C6-O7 -176°; C4-C6-O7-H18 51°; C4-C6-C8-C9 -179°; C6-C8-C9-C10 65° | 0.00 |
| 2 | C3-C4-O5-H16 66°; C3-C4-C6-O7 -63°; C4-C6-O7-H18 66°; C4-C6-C8-C9 179°; C6-C8-C9-C10 60° | 0.13 |
| 3 | C3-C4-O5-H16 -51°; C3-C4-C6-O7 -177°; C4-C6-O7-H18 48°; C4-C6-C8-C9 179°; C6-C8-C9-C10 179°; hydrogen bond O7-H···O5 2.17 Å | 0.92 |
| 4 | C3-C4-O5-H16 -59°; C3-C4-C6-O7 -178°; C4-C6-O7-H18 47°; C4-C6-C8-C9 69°; C6-C8-C9-C10 -76°; hydrogen bond O7-H···O5 2.17 Å | 3.94 |
| 5 | C3-C4-O5-H16 68°; C3-C4-C6-O7 -62°; C4-C6-O7-H18 61°; C4-C6-C8-C9 179°; C6-C8-C9-C10 177° | 4.18 |

CC#CCN(C)/C=C/COC

| conformer | shape | energy above the lowest (kJ/mol) |
| --- | --- | --- |
| 1 | C3-C4-N5-C6 66°; C4-N5-C7-C8 145°; C7-C8-C9-O10 115°; C8-C9-O10-C11 -68° | 0.00 |
| 2 | C3-C4-N5-C6 -65°; C4-N5-C7-C8 -147°; C7-C8-C9-O10 113°; C8-C9-O10-C11 -69° | 1.19 |
| 3 | C3-C4-N5-C6 70°; C4-N5-C7-C8 -10°; C7-C8-C9-O10 -121°; C8-C9-O10-C11 66° | 2.17 |
| 4 | C3-C4-N5-C6 68°; C4-N5-C7-C8 -7°; C7-C8-C9-O10 113°; C8-C9-O10-C11 -70° | 3.28 |
| 5 | C3-C4-N5-C6 65°; C4-N5-C7-C8 147°; C7-C8-C9-O10 119°; C8-C9-O10-C11 177° | 3.56 |

CN(C)[C@@H]1CSCS1

| conformer | shape | energy above the lowest (kJ/mol) |
| --- | --- | --- |
| 1 | C1-N2-C4-C5 -167° | 0.00 |
| 2 | C1-N2-C4-C5 -167° | 2.23 |
| 3 | C1-N2-C4-C5 -47° | 8.16 |
| 4 | C1-N2-C4-C5 53° | 9.29 |
| 5 | C1-N2-C4-C5 -77° | 11.20 |